# Calculated deprotonation enthalpies (isolated molecules, 298.15 K, ±0.02 eV)

## CCC=CC(=O)CCN

| ion formed | atom | deprotonation enthalpy (eV) |
| --- | --- | --- |
| CCC=CC(=O)[CH-]CN | C | 15.610 |
| CCC=CC(=O)CC[NH-] | N | 16.842 |

## CSC1CN(S)CCO1

| ion formed | atom | deprotonation enthalpy (eV) |
| --- | --- | --- |
| CSC1CN([S-])CCO1 | S | 15.079 |

## CC(=O)CCC(S)CN

| ion formed | atom | deprotonation enthalpy (eV) |
| --- | --- | --- |
| CC(=O)CCC([S-])CN | S | 14.789 |
| CC(=O)[CH-]CC(S)CN | C | 15.465 |
| [CH2-]C(=O)CCC(S)CN | C | 15.538 |